**Deprotonation enthalpies, calculated (gas phase, 298.15 K, ±3 kJ/mol)**

CSCC(O)=Cc1ccc([N+](=O)[O-])cc1

ion formed: atom | deprotonation enthalpy (kJ/mol)
- CSCC([O-])=Cc1ccc([N+](=O)[O-])cc1: O | 1364.7

CC(=O)OCC(N)(C#N)Oc1ccccc1

- [CH2-]C(=O)OCC(N)(C#N)Oc1ccccc1: C | 1490.8

COC(=O)C(O)(C#N)Cc1ccc(F)cc1

- COC(=O)C([O-])(C#N)Cc1ccc(F)cc1: O | 1445.7

NCC=NOC(=O)CC(=O)O

- NCC=NOC(=O)CC(=O)[O-]: O | 1377.4
- NCC=NOC(=O)[CH-]C(=O)O: C | 1392.7
- [NH-]CC=NOC(=O)CC(=O)O: N | 1547.4

N#CN1CC(Br)c2c1cnnc2S

- N#CN1CC(Br)c2c1cnnc2[S-]: S | 1340.2

CC(C)C1COC(=O)C1Cl

- CC(C)C1COC(=O)[C-]1Cl: C | 1497.6

CC(=O)CC=NCc1ccc(C(F)(F)F)cc1

- CC(=O)[CH-]C=NCc1ccc(C(F)(F)F)cc1: C | 1408.2
- [CH2-]C(=O)CC=NCc1ccc(C(F)(F)F)cc1: C | 1487.9

NCC(CCF)c1ccc(C(F)(F)F)cc1

- [NH-]CC(CCF)c1ccc(C(F)(F)F)cc1: N | 1590.4